## Calculated conformers of C[C@H](O)/C=C\C(=O)C=O (isolated molecules, atoms numbered as in the SMILES, hydrogens last, from a machine-learned potential, ±0.1 kcal/mol)

conformer: shape | energy above the lowest (kcal/mol)
- 1: C1-C2-O3-H14 166°; C1-C2-C4-C5 -170°; C4-C5-C6-O7 -15°; C5-C6-C8-O9 3°; hydrogen bond O3-H···O7 2.03 Å | 0.00
- 2: C1-C2-O3-H14 169°; C1-C2-C4-C5 -92°; C4-C5-C6-O7 11°; C5-C6-C8-O9 -4° | 0.83
- 3: C1-C2-O3-H14 58°; C1-C2-C4-C5 -84°; C4-C5-C6-O7 10°; C5-C6-C8-O9 -3° | 0.85
- 4: C1-C2-O3-H14 -62°; C1-C2-C4-C5 85°; C4-C5-C6-O7 -3°; C5-C6-C8-O9 1°; hydrogen bond O3-H···O7 1.85 Å | 0.86

17
C[C@H](O)/C=C\C(=O)C=O conformer 1, 0.00 kcal/mol
C -0.900 -1.521 2.034
C -0.280 -0.441 1.176
O -0.686 0.808 1.712
C -0.716 -0.577 -0.266
C -0.206 0.089 -1.315
C 0.872 1.072 -1.209
O 1.260 1.606 -0.182
C 1.570 1.485 -2.501
O 1.240 1.084 -3.587
H -0.641 -2.509 1.656
H -1.985 -1.416 2.031
H -0.548 -1.431 3.058
H 0.811 -0.518 1.214
H -0.113 1.467 1.303
H -1.513 -1.286 -0.465
H -0.564 -0.106 -2.316
H 2.398 2.194 -2.344

17
C[C@H](O)/C=C\C(=O)C=O conformer 2, 0.83 kcal/mol
C -1.613 1.011 1.152
C -1.383 0.254 -0.142
O -2.661 -0.179 -0.601
C -0.504 -0.939 0.093
C 0.833 -1.009 -0.003
C 1.689 0.121 -0.376
O 1.344 1.288 -0.453
C 3.152 -0.189 -0.680
O 3.639 -1.283 -0.554
H -2.300 1.835 0.970
H -2.053 0.350 1.898
H -0.672 1.404 1.528
H -0.923 0.925 -0.869
H -2.568 -0.500 -1.499
H -1.047 -1.836 0.373
H 1.343 -1.945 0.174
H 3.724 0.692 -1.012

17
C[C@H](O)/C=C\C(=O)C=O conformer 3, 0.85 kcal/mol
C -0.189 1.782 1.077
C 0.165 0.326 1.346
O 0.888 0.187 2.567
C 1.077 -0.210 0.290
C 0.735 -0.715 -0.905
C -0.647 -0.860 -1.368
O -1.637 -0.394 -0.830
C -0.870 -1.666 -2.644
O 0.026 -2.137 -3.298
H -0.810 2.168 1.886
H 0.718 2.382 1.020
H -0.745 1.872 0.147
H -0.752 -0.266 1.377
H 0.347 0.543 3.273
H 2.128 -0.167 0.554
H 1.497 -1.081 -1.577
H -1.933 -1.765 -2.916

17
C[C@H](O)/C=C\C(=O)C=O conformer 4, 0.86 kcal/mol
C 1.536 -0.761 -1.444
C 0.577 -1.460 -0.484
O -0.696 -1.653 -1.051
C 0.568 -0.740 0.841
C -0.142 0.331 1.240
C -1.085 1.114 0.443
O -1.359 0.972 -0.739
C -1.784 2.270 1.155
O -1.587 2.558 2.307
H 2.537 -0.686 -1.019
H 1.588 -1.327 -2.372
H 1.177 0.244 -1.664
H 0.951 -2.466 -0.291
H -1.055 -0.778 -1.246
H 1.265 -1.138 1.571
H -0.006 0.701 2.247
H -2.484 2.818 0.505